**Calculated bonds broken and formed (isolated molecules, 298.15 K, bond dissociation enthalpies in kcal/mol, from a machine-learned potential, ±0.6 kcal/mol)**

O=C(OCCCO)OCOC(F)(F)F + C -> COC(F)(F)F + COC(=O)OCCCO: ΔH 4.3 kcal/mol
  broken: O-C in O=C(OCCCO)OCOC(F)(F)F 97.0, C-H in C 104.7
  formed: O-C in COC(F)(F)F 97.3, C-H in COC(=O)OCCCO 100.1